A relaxed molecule, computed positions (Å). Atoms in the order of the SMILES, hydrogens last

# C=C(CO/C=C/[S@](C)=O)C(C)(C)C

Bonds of each atom but hydrogen, with their lengths:
C1: C2 1.332, H14 1.080, H15 1.079
C2: C1 1.332, C3 1.513, C10 1.522
C3: C2 1.513, O4 1.420, H16 1.093, H17 1.089
O4: C3 1.420, C5 1.346
C5: O4 1.346, C6 1.336, H18 1.082
C6: C5 1.336, S7 1.769, H19 1.080
S7: C6 1.769, C8 1.798, O9 1.483
C8: S7 1.798, H20 1.088, H21 1.087, H22 1.089
O9: S7 1.483
C10: C2 1.522, C11 1.534, C12 1.535, C13 1.526
C11: C10 1.534, H23 1.091, H24 1.091, H25 1.089
C12: C10 1.535, H26 1.090, H27 1.090, H28 1.090
C13: C10 1.526, H29 1.090, H30 1.090, H31 1.090

Positions:
C1 1.223 -1.010 -1.011
C2 0.987 0.223 -0.565
C3 0.091 1.155 -1.351
O4 -0.677 0.512 -2.357
C5 -1.779 -0.149 -1.956
C6 -2.225 -0.318 -0.708
S7 -3.759 -1.173 -0.498
C8 -3.087 -2.562 0.425
O9 -4.156 -1.704 -1.824
C10 1.590 0.805 0.706
C11 2.193 2.185 0.415
C12 0.497 0.952 1.773
C13 2.688 -0.092 1.271
H14 0.751 -1.367 -1.915
H15 1.880 -1.690 -0.491
H16 -0.577 1.713 -0.690
H17 0.699 1.879 -1.891
H18 -2.329 -0.570 -2.787
H19 -1.751 0.055 0.188
H20 -2.356 -3.064 -0.206
H21 -3.918 -3.223 0.659
H22 -2.627 -2.196 1.342
H23 2.655 2.583 1.320
H24 2.961 2.118 -0.357
H25 1.439 2.900 0.089
H26 -0.302 1.621 1.453
H27 0.924 1.367 2.686
H28 0.062 -0.019 2.012
H29 3.117 0.375 2.158
H30 2.298 -1.067 1.563
H31 3.487 -0.244 0.545